Proton affinities of CN(C)C(Cc1ccco1)N=O (calculated, gas phase, 298.15 K, ±2 kJ/mol):

ion formed,atom,proton affinity (kJ/mol)
C[NH+](C)C(Cc1ccco1)N=O,N,941